Computed conformers (isolated molecules, atoms numbered as in the SMILES, hydrogens last, machine-learned potential, ±0.4 kJ/mol)

COc1cccc(C(=O)O)c1

| conformer | shape | energy above the lowest (kJ/mol) |
| --- | --- | --- |
| 1 | C1-O2-C3-C4 180°; C6-C7-C8-O9 180°; C7-C8-O10-H18 180° | 0.0 |
| 2 | C1-O2-C3-C4 180°; C6-C7-C8-O9 1°; C7-C8-O10-H18 180° | 1.5 |
| 3 | C1-O2-C3-C4 1°; C6-C7-C8-O9 -1°; C7-C8-O10-H18 180° | 3.1 |
| 4 | C1-O2-C3-C4 0°; C6-C7-C8-O9 -180°; C7-C8-O10-H18 180° | 3.4 |
| 5 | C1-O2-C3-C4 -180°; C6-C7-C8-O9 -161°; C7-C8-O10-H18 7° | 23.3 |

COc1cccc(NC(C)=O)c1

| conformer | shape | energy above the lowest (kJ/mol) |
| --- | --- | --- |
| 1 | C1-O2-C3-C4 -180°; C6-C7-N8-C9 -178°; C7-N8-C9-C10 177° | 0.0 |
| 2 | C1-O2-C3-C4 0°; C6-C7-N8-C9 -2°; C7-N8-C9-C10 -177° | 3.8 |
| 3 | C1-O2-C3-C4 0°; C6-C7-N8-C9 -178°; C7-N8-C9-C10 178° | 4.0 |
| 4 | C1-O2-C3-C4 179°; C6-C7-N8-C9 -3°; C7-N8-C9-C10 178° | 5.4 |
| 5 | C1-O2-C3-C4 -180°; C6-C7-N8-C9 -2°; C7-N8-C9-C10 -178° | 5.6 |

CS(=O)(=O)c1cccc(-c2ccccc2)c1

| conformer | shape | energy above the lowest (kJ/mol) |
| --- | --- | --- |
| 1 | C1-S2-C5-C6 -90°; C8-C9-C10-C11 38° | 0.0 |
| 2 | C1-S2-C5-C6 -91°; C8-C9-C10-C11 -38° | 1.1 |
| 3 | C1-S2-C5-C6 -86°; C8-C9-C10-C11 -37° | 1.1 |

CS(=O)(=O)c1cccc(C2CC2)c1

| conformer | shape | energy above the lowest (kJ/mol) |
| --- | --- | --- |
| 1 | C1-S2-C5-C6 91°; C8-C9-C10-C11 143° | 0.0 |
| 2 | C1-S2-C5-C6 83°; C8-C9-C10-C11 -148° | 0.1 |
| 3 | C1-S2-C5-C6 -90°; C8-C9-C10-C11 36° | 0.8 |
| 4 | C1-S2-C5-C6 93°; C8-C9-C10-C11 57° | 4.9 |
| 5 | C1-S2-C5-C6 93°; C8-C9-C10-C11 -126° | 5.4 |

CS(=O)(=O)c1cccc(S(C)(=O)=O)c1

| conformer | shape | energy above the lowest (kJ/mol) |
| --- | --- | --- |
| 1 | C1-S2-C5-C6 93°; C8-C9-S10-C11 94° | 0.0 |
| 2 | C1-S2-C5-C6 91°; C8-C9-S10-C11 -94° | 4.9 |

CS(=O)(=O)c1cccc(S)c1

| conformer | shape | energy above the lowest (kJ/mol) |
| --- | --- | --- |
| 1 | C1-S2-C5-C6 88°; C8-C9-S10-H18 176° | 0.0 |
| 2 | C1-S2-C5-C6 -89°; C8-C9-S10-H18 -2° | 1.0 |